Isomers of C7H8O3, calculated (gas phase, 298.15 K, machine-learned potential, ±1.9 kJ/mol)

isomer	ΔH relative to the lowest isomer listed (kJ/mol)
C=C[C@H]1C[C@@H](C=O)OC1=O	0
O=C/C=C/C(=O)C[C@H]1CO1	143
C#C[C@H]1COC(=O)[C@@H]1OC	143